Calculated positions (bohr), a molecule relaxed and distorted. Atoms in the order of the SMILES, hydrogens last

C#CC[C@@H](C#CC)C=O

Relaxed:
{"atoms": ["C", "C", "C", "C", "C", "C", "C", "C", "O", "H", "H", "H", "H", "H", "H", "H", "H"],
 "positions": [[0.268, 5.755, -2.029], [0.184, 4.422, -0.185], [0.034, 2.785, 2.028], [-1.499, 0.386, 1.494], [-0.32, -1.268, -0.378], [0.701, -2.692, -1.837], [1.938, -4.374, -3.638], [-1.939, -1.119, 3.903], [-1.357, -0.389, 5.975], [0.354, 6.937, -3.647], [1.923, 2.251, 2.644], [-0.844, 3.792, 3.593], [-3.374, 0.927, 0.8], [0.546, -5.47, -4.681], [3.198, -5.678, -2.67], [3.045, -3.288, -4.989], [-2.85, -2.972, 3.617]]}

0.0346 hartree higher:
{"atoms": ["C", "C", "C", "C", "C", "C", "C", "C", "O", "H", "H", "H", "H", "H", "H", "H", "H"],
 "positions": [[0.268, 5.755, -2.029], [0.184, 4.422, -0.185], [0.034, 2.785, 2.028], [-1.499, 0.386, 1.494], [-0.32, -1.268, -0.378], [0.701, -2.692, -1.837], [1.938, -4.374, -3.638], [-1.939, -1.119, 3.903], [-1.357, -0.389, 5.975], [0.354, 6.937, -3.647], [1.923, 2.251, 2.644], [-0.844, 3.792, 3.593], [-3.937, 1.09, 0.594], [0.546, -5.47, -4.681], [3.198, -5.678, -2.67], [3.045, -3.288, -4.989], [-2.85, -2.972, 3.617]]}